Calculated isomers (isolated molecules, 298.15 K)

C8H11NO3 (±0.02 eV)

{"isomer": "COC(=O)c1coc(C(C)C)n1", "enthalpy_above_the_lowest_of_these_ev": 0.000}
{"isomer": "NC(=O)C(=O)CC(=O)C1CCC1", "enthalpy_above_the_lowest_of_these_ev": 0.341}
{"isomer": "N#CCCOC(=O)OCC1CC1", "enthalpy_above_the_lowest_of_these_ev": 0.843}
{"isomer": "CC(=O)Oc1ccc(N(C)C)o1", "enthalpy_above_the_lowest_of_these_ev": 0.885}

C6H7ClO2 (±0.008 eV)

{"isomer": "C=C[C@H]1C[C@H](Cl)C(=O)O1", "enthalpy_above_the_lowest_of_these_ev": 0.000}
{"isomer": "C=C[C@H]1C[C@@H](Cl)C(=O)O1", "enthalpy_above_the_lowest_of_these_ev": 0.032}

C11H15FN4O3S (±0.013 eV)

{"isomer": "COC(=O)[C@]1(C)[C@H](NOCCc2csnn2)N1/C=C\\F", "enthalpy_above_the_lowest_of_these_ev": 0.000}
{"isomer": "COC(=O)[C@]1(C)[C@@H](NOCCc2csnn2)N1/C=C\\F", "enthalpy_above_the_lowest_of_these_ev": 0.002}
{"isomer": "COC(=O)[C@]1(C)[C@H](NOCCc2csnn2)N1/C=C/F", "enthalpy_above_the_lowest_of_these_ev": 0.110}
{"isomer": "COC(=O)[C@]1(C)[C@@H](NOCCc2csnn2)N1/C=C/F", "enthalpy_above_the_lowest_of_these_ev": 0.117}

C6H5N3O4 (±0.02 eV)

{"isomer": "NC#CCOc1noc(C(=O)O)n1", "enthalpy_above_the_lowest_of_these_ev": 0.000}
{"isomer": "CC(=O)Oc1ccc([N+](=O)[O-])nn1", "enthalpy_above_the_lowest_of_these_ev": 0.631}
{"isomer": "COc1ccnnc1C(=O)[N+](=O)[O-]", "enthalpy_above_the_lowest_of_these_ev": 1.617}

C18H30O4 (±0.014 eV)

{"isomer": "O=C(O[C@H]1OCCC[C@H]1CO)[C@]12CCCCC[C@H]1CCCC2", "enthalpy_above_the_lowest_of_these_ev": 0.000}
{"isomer": "O=C(O[C@H]1OCCC[C@H]1CO)[C@]12CCCCC[C@@H]1CCCC2", "enthalpy_above_the_lowest_of_these_ev": 0.032}
{"isomer": "O=C(O[C@H]1OCCC[C@@H]1CO)[C@@]12CCCCC[C@H]1CCCC2", "enthalpy_above_the_lowest_of_these_ev": 0.107}
{"isomer": "O=C(O[C@H]1OCCC[C@@H]1CO)[C@]12CCCCC[C@H]1CCCC2", "enthalpy_above_the_lowest_of_these_ev": 0.162}

C19H27N3O2 (±0.04 eV)

{"isomer": "C=C[C@H](C)[C@H]1C[C@](C)(NC(C)=O)C[C@@H]1NC(=O)Nc1ccccc1", "enthalpy_above_the_lowest_of_these_ev": 0.000}
{"isomer": "CN(C)c1cccc(C(=O)N[C@]2(CO)C[C@H]3N[C@]34CCCC[C@@H]24)c1", "enthalpy_above_the_lowest_of_these_ev": 1.720}
{"isomer": "C(/CCOc1ccc2c(c1)NCC2)=N/[C@H]1CN[C@H]2CCOC[C@@H]2C1", "enthalpy_above_the_lowest_of_these_ev": 2.490}
{"isomer": "C[C@](CCO)(c1cccc2cc(NN)cnc12)[C@H]1CCCCOC1", "enthalpy_above_the_lowest_of_these_ev": 2.681}
{"isomer": "c1cc2c(cc1/N=N/[C@H]1CC[C@@H]3CCNCCC[C@H]3C1)COCO2", "enthalpy_above_the_lowest_of_these_ev": 3.031}
{"isomer": "CN[C@H]1NC[C@H]2[C@H]1C[C@@H]2[C@@H](O)c1cccc2c1CC[C@@H](/C=N/O)C2", "enthalpy_above_the_lowest_of_these_ev": 4.561}

C9H16O2 (±0.009 eV)

{"isomer": "C[C@H]1CC[C@H]2CCCO[C@]21O", "enthalpy_above_the_lowest_of_these_ev": 0.000}
{"isomer": "C[C@H]1CC[C@@H]2CCCO[C@@]21O", "enthalpy_above_the_lowest_of_these_ev": 0.037}
{"isomer": "C[C@H]1CC[C@H]2CCCO[C@@]21O", "enthalpy_above_the_lowest_of_these_ev": 0.093}
{"isomer": "C[C@H]1CC[C@@H]2CCCO[C@]21O", "enthalpy_above_the_lowest_of_these_ev": 0.126}

C5H10O2S2 (±0.008 eV)

{"isomer": "C[C@H]1C[C@H](S(C)(=O)=O)S1", "enthalpy_above_the_lowest_of_these_ev": 0.000}
{"isomer": "C[C@H]1C[C@@H](S(C)(=O)=O)S1", "enthalpy_above_the_lowest_of_these_ev": 0.026}